Bond dissociation enthalpies (calculated, gas phase, 298.15 K, from a machine-learned potential, ±2 kJ/mol):

NCc1ccnc(F)n1

| bond | radicals formed | bond dissociation enthalpy (kJ/mol) |
| --- | --- | --- |
| C-N | [NH2] + [CH2]c1ccnc(F)n1 | 318 |
| C-C | [CH2]N + Fc1n[c]ccn1 | 394 |
| C-F | NCc1ccn[c]n1 + [F] | 542 |
| N-H | [NH]Cc1ccnc(F)n1 + [H] | 418 |
| C-H | N[CH]c1ccnc(F)n1 + [H] | 312 |
| C-H | NCc1[c]cnc(F)n1 + [H] | 486 |
| C-H | NCc1c[c]nc(F)n1 + [H] | 452 |

NCc1ccnc(N)n1

| bond | radicals formed | bond dissociation enthalpy (kJ/mol) |
| --- | --- | --- |
| C-N | [NH2] + [CH2]c1ccnc(N)n1 | 317 |
| C-C | [CH2]N + Nc1n[c]ccn1 | 384 |
| C-N | NCc1ccn[c]n1 + [NH2] | 463 |
| N-H | [NH]Cc1ccnc(N)n1 + [H] | 417 |
| C-H | N[CH]c1ccnc(N)n1 + [H] | 318 |
| C-H | NCc1[c]cnc(N)n1 + [H] | 483 |
| C-H | NCc1c[c]nc(N)n1 + [H] | 444 |
| N-H | [NH]c1nccc(CN)n1 + [H] | 433 |

NCc1nccc(O)n1

| bond | radicals formed | bond dissociation enthalpy (kJ/mol) |
| --- | --- | --- |
| C-N | [NH2] + [CH2]c1nccc(O)n1 | 320 |
| C-C | [CH2]N + Oc1ccn[c]n1 | 399 |
| C-O | NCc1n[c]ccn1 + [OH] | 486 |
| N-H | [NH]Cc1nccc(O)n1 + [H] | 419 |
| C-H | N[CH]c1nccc(O)n1 + [H] | 320 |
| C-H | NCc1n[c]cc(O)n1 + [H] | 451 |
| C-H | NCc1nc[c]c(O)n1 + [H] | 487 |
| O-H | NCc1nccc([O])n1 + [H] | 430 |

Nc1ccnc(Br)n1

| bond | radicals formed | bond dissociation enthalpy (kJ/mol) |
| --- | --- | --- |
| C-N | [NH2] + Brc1n[c]ccn1 | 456 |
| C-Br | Nc1ccn[c]n1 + [Br] | 326 |
| N-H | [NH]c1ccnc(Br)n1 + [H] | 425 |
| C-H | Nc1[c]cnc(Br)n1 + [H] | 481 |
| C-H | Nc1c[c]nc(Br)n1 + [H] | 452 |

Nc1ccnc(C=O)n1

| bond | radicals formed | bond dissociation enthalpy (kJ/mol) |
| --- | --- | --- |
| C-N | [NH2] + O=Cc1n[c]ccn1 | 454 |
| C-C | Nc1ccn[c]n1 + [CH]=O | 383 |
| N-H | [NH]c1ccnc(C=O)n1 + [H] | 427 |
| C-H | Nc1[c]cnc(C=O)n1 + [H] | 478 |
| C-H | Nc1c[c]nc(C=O)n1 + [H] | 452 |
| C-H | Nc1ccnc([C]=O)n1 + [H] | 383 |

Nc1ccnc(CO)n1

| bond | radicals formed | bond dissociation enthalpy (kJ/mol) |
| --- | --- | --- |
| C-N | [NH2] + OCc1n[c]ccn1 | 453 |
| C-C | Nc1ccn[c]n1 + [CH2]O | 420 |
| C-O | [CH2]c1nccc(N)n1 + [OH] | 364 |
| N-H | [NH]c1ccnc(CO)n1 + [H] | 423 |
| C-H | Nc1[c]cnc(CO)n1 + [H] | 480 |
| C-H | Nc1c[c]nc(CO)n1 + [H] | 452 |
| C-H | Nc1ccnc([CH]O)n1 + [H] | 338 |
| O-H | Nc1ccnc(C[O])n1 + [H] | 458 |

Nc1ccnc(F)n1

| bond | radicals formed | bond dissociation enthalpy (kJ/mol) |
| --- | --- | --- |
| C-N | [NH2] + Fc1n[c]ccn1 | 459 |
| C-F | Nc1ccn[c]n1 + [F] | 543 |
| N-H | [NH]c1ccnc(F)n1 + [H] | 425 |
| C-H | Nc1[c]cnc(F)n1 + [H] | 485 |
| C-H | Nc1c[c]nc(F)n1 + [H] | 454 |

Nc1nccc(Br)n1

| bond | radicals formed | bond dissociation enthalpy (kJ/mol) |
| --- | --- | --- |
| C-N | [NH2] + Brc1ccn[c]n1 | 471 |
| C-Br | Nc1n[c]ccn1 + [Br] | 322 |
| N-H | [NH]c1nccc(Br)n1 + [H] | 440 |
| C-H | Nc1n[c]cc(Br)n1 + [H] | 448 |
| C-H | Nc1nc[c]c(Br)n1 + [H] | 490 |